Torsional energies of C=C[C@@H](O)C#CC (calculated, isolated molecules, the rest relaxed at each angle, atoms numbered as in the SMILES, hydrogens last, ±0.1 kcal/mol)

{"c1_c2_c3_o4_angle_degrees": 0, "torsional_energy_kcal_per_mol": 0.0}
{"c1_c2_c3_o4_angle_degrees": 60, "torsional_energy_kcal_per_mol": 2.6}
{"c1_c2_c3_o4_angle_degrees": 120, "torsional_energy_kcal_per_mol": 0.0}
{"c1_c2_c3_o4_angle_degrees": 180, "torsional_energy_kcal_per_mol": 1.8}
{"c1_c2_c3_o4_angle_degrees": 240, "torsional_energy_kcal_per_mol": 0.2}
{"c1_c2_c3_o4_angle_degrees": 300, "torsional_energy_kcal_per_mol": 3.0}